# Calculated bond dissociation enthalpy by substituent (gas phase, 298.15 K, ±0.5 kcal/mol)

substituent: molecule, product, bond dissociation enthalpy (kcal/mol)
- vinyl: C=CCNC(=O)OCF, C=C[CH]NC(=O)OCF + [H], 79.9
- cyano: N#CCNC(=O)OCF, N#C[CH]NC(=O)OCF + [H], 85.5
- nitro: O=C(NC[N+](=O)[O-])OCF, O=C(N[CH][N+](=O)[O-])OCF + [H], 89.6
- aminomethyl: NCCNC(=O)OCF, NC[CH]NC(=O)OCF + [H], 93.1
- hydroxymethyl: O=C(NCCO)OCF, O=C(N[CH]CO)OCF + [H], 93.7
- dimethylamino: CN(C)CNC(=O)OCF, CN(C)[CH]NC(=O)OCF + [H], 94.1
- acetoxy: CC(=O)OCNC(=O)OCF, CC(=O)O[CH]NC(=O)OCF + [H], 99.1
- fluoro: O=C(NCF)OCF, O=C(N[CH]F)OCF + [H], 100.1